Tautomers (computed, isolated molecules, 298.15 K, from a machine-learned potential, ±2 kJ/mol):

{"tautomer_a": "C#CC1=NC(=Cc2ccccc2)C=CN1", "tautomer_b": "C#Cc1nccc(Cc2ccccc2)n1", "delta_h_a_to_b_kj_per_mol": -60.8, "delta_g_a_to_b_kj_per_mol": -58.8, "b_at_equilibrium": ">99"}
{"tautomer_a": "C#CC1=NC=CC(=Cc2ccccc2)N1", "tautomer_b": "C#Cc1nccc(Cc2ccccc2)n1", "delta_h_a_to_b_kj_per_mol": -55.2, "delta_g_a_to_b_kj_per_mol": -54.9, "b_at_equilibrium": ">99"}
{"tautomer_a": "CC(O)=C1CN(C)CCO1", "tautomer_b": "CC(=O)C1CN(C)CCO1", "delta_h_a_to_b_kj_per_mol": -37.1, "delta_g_a_to_b_kj_per_mol": -37.8, "b_at_equilibrium": ">99"}
{"tautomer_a": "C=C(O)C1CN(C)CCO1", "tautomer_b": "CC(=O)C1CN(C)CCO1", "delta_h_a_to_b_kj_per_mol": -44.5, "delta_g_a_to_b_kj_per_mol": -46.6, "b_at_equilibrium": ">99"}
{"tautomer_a": "C=C(O)OC1CCCC1=[N+]([O-])O", "tautomer_b": "CC(=O)OC1CCCC1[N+](=O)[O-]", "delta_h_a_to_b_kj_per_mol": -147.1, "delta_g_a_to_b_kj_per_mol": -151.4, "b_at_equilibrium": ">99"}
{"tautomer_a": "CC(=O)OC1CCCC1=[N+]([O-])O", "tautomer_b": "CC(=O)OC1CCCC1[N+](=O)[O-]", "delta_h_a_to_b_kj_per_mol": -45.0, "delta_g_a_to_b_kj_per_mol": -47.7, "b_at_equilibrium": ">99"}
{"tautomer_a": "C=C(O)OC1CCCC1[N+](=O)[O-]", "tautomer_b": "CC(=O)OC1CCCC1[N+](=O)[O-]", "delta_h_a_to_b_kj_per_mol": -108.9, "delta_g_a_to_b_kj_per_mol": -111.1, "b_at_equilibrium": ">99"}
{"tautomer_a": "S=C1C=Cc2cc(S)oc2C1", "tautomer_b": "Sc1ccc2cc(S)oc2c1", "delta_h_a_to_b_kj_per_mol": -88.9, "delta_g_a_to_b_kj_per_mol": -90.3, "b_at_equilibrium": ">99"}
{"tautomer_a": "S=C1C=CC2=C(C1)OC(=S)C2", "tautomer_b": "Sc1ccc2cc(S)oc2c1", "delta_h_a_to_b_kj_per_mol": -103.3, "delta_g_a_to_b_kj_per_mol": -106.2, "b_at_equilibrium": ">99"}
{"tautomer_a": "S=C1Cc2ccc(S)cc2O1", "tautomer_b": "Sc1ccc2cc(S)oc2c1", "delta_h_a_to_b_kj_per_mol": -1.2, "delta_g_a_to_b_kj_per_mol": -2.9, "b_at_equilibrium": 77}
{"tautomer_a": "C=C(O)NCC=CCCN", "tautomer_b": "CC(=O)NCC=CCCN", "delta_h_a_to_b_kj_per_mol": -112.7, "delta_g_a_to_b_kj_per_mol": -110.9, "b_at_equilibrium": ">99"}
{"tautomer_a": "CC(O)=NCC=CCCN", "tautomer_b": "CC(=O)NCC=CCCN", "delta_h_a_to_b_kj_per_mol": -60.1, "delta_g_a_to_b_kj_per_mol": -58.6, "b_at_equilibrium": ">99"}
{"tautomer_a": "O=CCN=C(O)CC=O", "tautomer_b": "O=CCNC(=O)CC=O", "delta_h_a_to_b_kj_per_mol": -58.7, "delta_g_a_to_b_kj_per_mol": -58.2, "b_at_equilibrium": ">99"}
{"tautomer_a": "O=CCN=C(O)C=CO", "tautomer_b": "O=CCNC(=O)CC=O", "delta_h_a_to_b_kj_per_mol": -48.6, "delta_g_a_to_b_kj_per_mol": -56.3, "b_at_equilibrium": ">99"}
{"tautomer_a": "O=CCNC(=O)C=CO", "tautomer_b": "O=CCNC(=O)CC=O", "delta_h_a_to_b_kj_per_mol": 14.6, "delta_g_a_to_b_kj_per_mol": 9.4, "b_at_equilibrium": 2}
{"tautomer_a": "O=CCC(O)=NC=CO", "tautomer_b": "O=CCNC(=O)CC=O", "delta_h_a_to_b_kj_per_mol": -61.7, "delta_g_a_to_b_kj_per_mol": -65.6, "b_at_equilibrium": ">99"}
{"tautomer_a": "C=C(O)NCC(CN)C(O)=NCC(C)(C)C", "tautomer_b": "CC(=O)NCC(CN)C(=O)NCC(C)(C)C", "delta_h_a_to_b_kj_per_mol": -164.7, "delta_g_a_to_b_kj_per_mol": -168.3, "b_at_equilibrium": ">99"}
{"tautomer_a": "CC(=O)NCC(CN)C(O)=NCC(C)(C)C", "tautomer_b": "CC(=O)NCC(CN)C(=O)NCC(C)(C)C", "delta_h_a_to_b_kj_per_mol": -59.0, "delta_g_a_to_b_kj_per_mol": -61.2, "b_at_equilibrium": ">99"}
{"tautomer_a": "CC(O)=NCC(CN)C(O)=NCC(C)(C)C", "tautomer_b": "CC(=O)NCC(CN)C(=O)NCC(C)(C)C", "delta_h_a_to_b_kj_per_mol": -125.0, "delta_g_a_to_b_kj_per_mol": -124.2, "b_at_equilibrium": ">99"}
{"tautomer_a": "C=C(O)NCC(CN)=C(O)NCC(C)(C)C", "tautomer_b": "CC(=O)NCC(CN)C(=O)NCC(C)(C)C", "delta_h_a_to_b_kj_per_mol": -211.3, "delta_g_a_to_b_kj_per_mol": -214.8, "b_at_equilibrium": ">99"}
{"tautomer_a": "C=C(O)c1c(B(O)OP(C)C)noc1S(C)(=O)=O", "tautomer_b": "CC(=O)c1c(B(O)OP(C)C)noc1S(C)(=O)=O", "delta_h_a_to_b_kj_per_mol": -55.2, "delta_g_a_to_b_kj_per_mol": -55.1, "b_at_equilibrium": ">99"}